Vibrations, calculated (gas phase, harmonic)

**Nc1ccc(C/C(O)=C/CF)cc1, C10H12FNO**

Frequencies (harmonic, cm-1): 31, 38, 51, 60, 155, 175, 216, 272, 299, 315, 344, 400, 416, 432, 508, 542, 561, 597, 642, 653, 694, 739, 754, 803, 830, 835, 857, 874, 945, 952, 971, 974, 1035, 1043, 1094, 1103, 1143, 1166, 1199, 1203, 1236, 1270, 1305, 1320, 1341, 1357, 1371, 1394, 1443, 1472, 1479, 1519, 1563, 1634, 1659, 1677, 1736, 3037, 3052, 3077, 3119, 3166, 3167, 3182, 3184, 3212, 3566, 3667, 3776
Zero-point energy: 5.573 eV
Entropy at 298.15 K (vibrations below 60 cm^-1 counted as 60): 469.1 J/(mol K)
Rotational constants (GHz): 1.783, 0.354, 0.333

**Nc1ccc(C/C(O)=C/CO)cc1, C10H13NO2**

Frequencies (harmonic, cm-1): 32, 46, 55, 101, 156, 181, 228, 268, 300, 318, 345, 382, 400, 416, 457, 509, 556, 569, 644, 653, 683, 728, 749, 773, 804, 830, 835, 858, 873, 946, 952, 971, 977, 1009, 1035, 1094, 1101, 1143, 1171, 1198, 1202, 1210, 1236, 1303, 1317, 1341, 1356, 1367, 1390, 1402, 1446, 1471, 1480, 1517, 1562, 1634, 1658, 1676, 1724, 3034, 3046, 3074, 3087, 3166, 3166, 3181, 3184, 3211, 3565, 3648, 3666, 3819
Zero-point energy: 5.919 eV
Entropy at 298.15 K (vibrations below 60 cm^-1 counted as 60): 466.9 J/(mol K)
Rotational constants (GHz): 1.810, 0.358, 0.338

**Nc1ccc(C/C(O)=C\CO)cc1, C10H13NO2**

Frequencies (harmonic, cm-1): 20, 54, 72, 96, 153, 166, 226, 274, 308, 349, 372, 396, 417, 424, 440, 466, 480, 515, 556, 614, 644, 652, 724, 802, 818, 832, 835, 854, 867, 930, 955, 974, 984, 1034, 1037, 1090, 1126, 1142, 1154, 1200, 1213, 1227, 1230, 1292, 1306, 1328, 1341, 1358, 1360, 1419, 1448, 1472, 1485, 1523, 1558, 1633, 1657, 1674, 1723, 3032, 3067, 3103, 3125, 3142, 3164, 3170, 3181, 3189, 3568, 3670, 3803, 3814
Zero-point energy: 5.910 eV
Entropy at 298.15 K (vibrations below 60 cm^-1 counted as 60): 467.3 J/(mol K)
Rotational constants (GHz): 1.288, 0.501, 0.406

**Nc1ccc(C/C(O)=C/Oc2ccccc2)cc1, C15H15NO2**

Frequencies (harmonic, cm-1): 21, 28, 31, 48, 64, 94, 154, 200, 274, 278, 282, 298, 306, 348, 401, 416, 420, 428, 494, 511, 516, 537, 559, 615, 620, 636, 653, 657, 702, 735, 766, 784, 803, 830, 830, 840, 849, 867, 908, 937, 947, 955, 971, 980, 998, 1016, 1035, 1044, 1093, 1098, 1124, 1143, 1170, 1180, 1188, 1198, 1201, 1234, 1271, 1305, 1317, 1325, 1341, 1351, 1355, 1357, 1420, 1471, 1485, 1492, 1530, 1562, 1634, 1640, 1650, 1658, 1676, 1756, 3033, 3072, 3165, 3167, 3181, 3184, 3184, 3191, 3204, 3209, 3214, 3231, 3566, 3668, 3774
Zero-point energy: 7.312 eV
Entropy at 298.15 K (vibrations below 60 cm^-1 counted as 60): 534.9 J/(mol K)
Rotational constants (GHz): 0.629, 0.222, 0.180

**O=C(O)C/C(O)=C\CCl, C5H7ClO3**

Frequencies (harmonic, cm-1): 22, 43, 56, 126, 219, 270, 353, 389, 443, 514, 545, 562, 639, 669, 692, 706, 853, 857, 903, 948, 985, 1106, 1174, 1198, 1232, 1276, 1296, 1312, 1322, 1432, 1445, 1462, 1511, 1741, 1796, 3033, 3107, 3154, 3164, 3198, 3654, 3757
Zero-point energy: 3.296 eV
Entropy at 298.15 K (vibrations below 60 cm^-1 counted as 60): 410.7 J/(mol K)
Rotational constants (GHz): 2.007, 0.769, 0.608

**O=C(O)C/C(O)=C/Oc1ccccc1, C10H10O4**

Frequencies (harmonic, cm-1): 17, 34, 42, 61, 87, 146, 196, 280, 287, 322, 400, 420, 451, 500, 515, 534, 556, 609, 618, 642, 663, 704, 755, 769, 776, 841, 847, 882, 914, 938, 956, 983, 1000, 1017, 1044, 1098, 1125, 1168, 1172, 1187, 1202, 1235, 1260, 1315, 1323, 1353, 1356, 1382, 1421, 1461, 1492, 1529, 1641, 1649, 1765, 1826, 3074, 3135, 3185, 3192, 3202, 3207, 3211, 3214, 3772, 3774
Zero-point energy: 5.066 eV
Entropy at 298.15 K (vibrations below 60 cm^-1 counted as 60): 476.5 J/(mol K)
Rotational constants (GHz): 1.693, 0.320, 0.284